# Calculated acidities (gas phase, 298.15 K, machine-learned potential, ±0.02 eV)

## N#Cc1conc1N

ion formed: atom | deprotonation enthalpy (eV)
- N#Cc1conc1[NH-]: N | 15.140

## N#Cc1n[nH]cc1N

- N#Cc1n[n-]cc1N: N | 14.611
- N#Cc1n[nH]cc1[NH-]: N | 15.596